## Calculated effects of one substituent (isolated molecules, 298.15 K, from a machine-learned potential, ±2 kJ/mol)

### Bond dissociation enthalpy

substituent	molecule	product	bond dissociation enthalpy (kJ/mol)
H	CC(=O)OC(=O)CC(N)=O	CC([O])=O + NC(=O)C[C]=O	374.5
fluoromethyl	NC(=O)CC(=O)OC(=O)CCF	NC(=O)C[C]=O + [O]C(=O)CCF	378.2
isopropyl	CC(C)CC(=O)OC(=O)CC(N)=O	CC(C)CC([O])=O + NC(=O)C[C]=O	378.4
trifluoromethoxy	NC(=O)CC(=O)OC(=O)COC(F)(F)F	NC(=O)C[C]=O + [O]C(=O)COC(F)(F)F	386.9
acetamido	CC(=O)NCC(=O)OC(=O)CC(N)=O	CC(=O)NCC([O])=O + NC(=O)C[C]=O	387.0
acetoxy	CC(=O)OCC(=O)OC(=O)CC(N)=O	CC(=O)OCC([O])=O + NC(=O)C[C]=O	388.6

substituent	molecule	product	bond dissociation enthalpy (kJ/mol)
diazomethyl	COC(=O)CC(C)C=[N+]=[N-]	[CH2]C(=O)OC + C[CH]C=[N+]=[N-]	247.9
phenyl	COC(=O)CC(C)c1ccccc1	[CH2]C(=O)OC + C[CH]c1ccccc1	306.5
ethynyl	C#CC(C)CC(=O)OC	C#C[CH]C + [CH2]C(=O)OC	310.1
formyl	COC(=O)CC(C)C=O	[CH2]C(=O)OC + C[CH]C=O	318.0
methylthio	COC(=O)CC(C)SC	[CH2]C(=O)OC + C[CH]SC	329.0
mercapto	COC(=O)CC(C)S	[CH2]C(=O)OC + C[CH]S	337.4
dimethylphosphoryl	COC(=O)CC(C)P(C)(C)=O	[CH2]C(=O)OC + C[CH]P(C)(C)=O	348.0
methyl	COC(=O)CC(C)C	[CH2]C(=O)OC + C[CH]C	354.3
hydroxy	COC(=O)CC(C)O	[CH2]C(=O)OC + C[CH]O	357.5
benzyl	COC(=O)CC(C)Cc1ccccc1	[CH2]C(=O)OC + C[CH]Cc1ccccc1	359.3
hydroxymethyl	COC(=O)CC(C)CO	[CH2]C(=O)OC + C[CH]CO	361.6
fluoro	COC(=O)CC(C)F	[CH2]C(=O)OC + C[CH]F	365.0

### Deprotonation enthalpy

substituent	molecule	product	deprotonation enthalpy (kJ/mol)
nitro	CN(C)COC[N+](=O)[O-]	CN(C)CO[CH-][N+](=O)[O-]	1485.2
formyl	CN(C)COCC=O	CN(C)CO[CH-]C=O	1518.2
acetyl	CC(=O)COCN(C)C	CC(=O)[CH-]OCN(C)C	1529.7
methylsulfonyl	CN(C)COCS(C)(=O)=O	CN(C)CO[CH-]S(C)(=O)=O	1534.2
carboxy	CN(C)COCC(=O)O	CN(C)CO[CH-]C(=O)O	1538.1
methoxycarbonyl	COC(=O)COCN(C)C	COC(=O)[CH-]OCN(C)C	1544.3
cyano	CN(C)COCC#N	CN(C)CO[CH-]C#N	1558.1
carbamoyl	CN(C)COCC(N)=O	CN(C)CO[CH-]C(N)=O	1566.1